Bonds broken and formed (calculated, gas phase, 298.15 K, bond dissociation enthalpies in kJ/mol, ±2 kJ/mol):

COC(=O)c1ccsn1 + hydrogen ([H][H]) → c1cnsc1 + methyl formate (COC=O): ΔH -12 kJ/mol
  broken: C-C in COC(=O)c1ccsn1 433, H-H in hydrogen ([H][H]) 435
  formed: C-H in c1cnsc1 464, C-H in methyl formate (COC=O) 416